Reaction thermochemistry (computed, gas phase, 298.15 K, ±0.8 kcal/mol)

reaction                                                                                                           heat of reaction (kcal/mol)  ΔG (kcal/mol)
O=[N+]([O-])c1ccc(Cc2ccncc2S)cc1 + water, O ⇌ Sc1cnccc1Cc1ccccc1 + nitric acid, O[N+](=O)[O-]                      30.0                         28.5
Sc1cnccc1Cc1cccc(Cl)c1 + hydrogen chloride, Cl ⇌ Sc1cnccc1Cc1ccccc1 + chlorine, ClCl                               29.2                         28.5
Sc1cnc(Cl)cc1Cl + hydrogen chloride, Cl ⇌ Sc1cnccc1Cl + chlorine, ClCl                                             29.6                         29.3
Sc1c(Cl)ccnc1Cl + hydrogen chloride, Cl ⇌ Sc1cnccc1Cl + chlorine, ClCl                                             30.2                         29.1
O=[N+]([O-])c1cc(-c2ccccc2)c(-c2ccccc2)cn1 + water, O ⇌ c1ccc(-c2ccncc2-c2ccccc2)cc1 + nitric acid, O[N+](=O)[O-]  29.1                         27.7
Clc1ccccc1-c1cnccc1-c1ccccc1 + hydrogen chloride, Cl ⇌ c1ccc(-c2ccncc2-c2ccccc2)cc1 + chlorine, ClCl               28.6                         27.9
CC(C)c1cnccc1-c1ccccc1 ⇌ c1ccc(-c2ccncc2C2CC2)cc1 + hydrogen, [H][H]                                               35.9                         28.2
CCCc1cnccc1-c1ccccc1 ⇌ c1ccc(-c2ccncc2C2CC2)cc1 + hydrogen, [H][H]                                                 36.3                         28.6